Calculated conformers (isolated molecules, atoms numbered as in the SMILES, hydrogens last, ±0.004 eV)

O=C(CS)c1cccc(Cc2ccccc2)c1

conformer: shape | relative energy (eV)
1: O1-C2-C3-S4 105°; C2-C3-S4-H20 73°; O1-C2-C5-C6 -10°; C8-C9-C10-C11 -131°; C9-C10-C11-C12 -113° | 0.000
2: O1-C2-C3-S4 0°; C2-C3-S4-H20 0°; O1-C2-C5-C6 3°; C8-C9-C10-C11 149°; C9-C10-C11-C12 -70° | 0.008
3: O1-C2-C3-S4 2°; C2-C3-S4-H20 -3°; O1-C2-C5-C6 0°; C8-C9-C10-C11 -127°; C9-C10-C11-C12 63° | 0.015
4: O1-C2-C3-S4 98°; C2-C3-S4-H20 -57°; O1-C2-C5-C6 5°; C8-C9-C10-C11 -64°; C9-C10-C11-C12 118° | 0.017
5: O1-C2-C3-S4 -99°; C2-C3-S4-H20 59°; O1-C2-C5-C6 175°; C8-C9-C10-C11 59°; C9-C10-C11-C12 67° | 0.019

O=C(C[N+](=O)[O-])c1cccc(Br)c1

1: O1-C2-C3-N4 -1°; C2-C3-N4-O5 -90°; O1-C2-C7-C8 -1° | 0.000
2: O1-C2-C3-N4 -126°; C2-C3-N4-O5 -136°; O1-C2-C7-C8 -167° | 0.003
3: O1-C2-C3-N4 -1°; C2-C3-N4-O5 -90°; O1-C2-C7-C8 178° | 0.005
4: O1-C2-C3-N4 125°; C2-C3-N4-O5 -46°; O1-C2-C7-C8 -12° | 0.009

O=C(C[N+](=O)[O-])c1cccc(C(F)(F)F)c1

1: O1-C2-C3-N4 1°; C2-C3-N4-O5 -89°; O1-C2-C7-C8 1°; C10-C11-C12-F13 -169° | 0.000
2: O1-C2-C3-N4 127°; C2-C3-N4-O5 -45°; O1-C2-C7-C8 167°; C10-C11-C12-F13 -96° | 0.008
3: O1-C2-C3-N4 -124°; C2-C3-N4-O5 -135°; O1-C2-C7-C8 12°; C10-C11-C12-F13 -35° | 0.009
4: O1-C2-C3-N4 -127°; C2-C3-N4-O5 43°; O1-C2-C7-C8 -167°; C10-C11-C12-F13 -99° | 0.009
5: O1-C2-C3-N4 -3°; C2-C3-N4-O5 -87°; O1-C2-C7-C8 -178°; C10-C11-C12-F13 25° | 0.018

O=C(Cc1ccccc1)c1cccc(Cl)c1

1: O1-C2-C3-C4 -103°; C2-C3-C4-C5 50°; O1-C2-C10-C11 -1° | 0.000
2: O1-C2-C3-C4 -105°; C2-C3-C4-C5 48°; O1-C2-C10-C11 -1° | 0.000
3: O1-C2-C3-C4 -101°; C2-C3-C4-C5 -126°; O1-C2-C10-C11 -4° | 0.002
4: O1-C2-C3-C4 -104°; C2-C3-C4-C5 -135°; O1-C2-C10-C11 177° | 0.006

O=C(Cc1ccccc1)c1cccc(F)c1

1: O1-C2-C3-C4 -103°; C2-C3-C4-C5 -132°; O1-C2-C10-C11 177° | 0.000
2: O1-C2-C3-C4 -101°; C2-C3-C4-C5 50°; O1-C2-C10-C11 177° | 0.001
3: O1-C2-C3-C4 0°; C2-C3-C4-C5 -89°; O1-C2-C10-C11 180° | 0.048

O=C(O)CC(=O)c1cccc(S)c1

1: O1-C2-O3-H14 180°; O1-C2-C4-C5 -178°; C2-C4-C5-O6 -2°; C4-C5-C7-C8 0°; C10-C11-S12-H20 180°; hydrogen bond O3-H···O6 1.71 Å | 0.000
2: O1-C2-O3-H14 -179°; O1-C2-C4-C5 180°; C2-C4-C5-O6 -1°; C4-C5-C7-C8 -1°; C10-C11-S12-H20 0°; hydrogen bond O3-H···O6 1.71 Å | 0.011
3: O1-C2-O3-H14 0°; O1-C2-C4-C5 125°; C2-C4-C5-O6 118°; C4-C5-C7-C8 176°; C10-C11-S12-H20 -172° | 0.016
4: O1-C2-O3-H14 -180°; O1-C2-C4-C5 179°; C2-C4-C5-O6 1°; C4-C5-C7-C8 178°; C10-C11-S12-H20 -1°; hydrogen bond O3-H···O6 1.71 Å | 0.017
5: O1-C2-O3-H14 -4°; O1-C2-C4-C5 98°; C2-C4-C5-O6 -2°; C4-C5-C7-C8 1°; C10-C11-S12-H20 180° | 0.026